Tautomers, calculated (gas phase, 298.15 K, from a machine-learned potential, ±0.6 kcal/mol)

tautomer A: tautomer B, ΔH (A to B) (kcal/mol), ΔG (A to B) (kcal/mol)
- CCC1CCCC(=CO)C1: CCC1CCCC(C=O)C1, -7.7, -7.9
- COc1ccc2ccc(C(=N)O)cc2n1: COc1ccc2ccc(C(N)=O)cc2n1, -11.6, -11.9